## Effects of one substituent (computed, isolated molecules, 298.15 K, machine-learned potential, ±1.9 kJ/mol)

### Bond dissociation enthalpy

{"substituent": "carboxy", "molecule": "CC(O)CC(=O)O", "product": "CC(O)[CH]C(=O)O + [H]", "bond_dissociation_enthalpy_kj_per_mol": 404.3}
{"substituent": "amino", "molecule": "CC(O)CN", "product": "CC(O)[CH]N + [H]", "bond_dissociation_enthalpy_kj_per_mol": 392.3}
{"substituent": "cyclopropyl", "molecule": "CC(O)CC1CC1", "product": "CC(O)[CH]C1CC1 + [H]", "bond_dissociation_enthalpy_kj_per_mol": 410.4}
{"substituent": "tert-butyl", "molecule": "CC(O)CC(C)(C)C", "product": "CC(O)[CH]C(C)(C)C + [H]", "bond_dissociation_enthalpy_kj_per_mol": 412.5}
{"substituent": "fluoro", "molecule": "CC(O)CF", "product": "CC(O)[CH]F + [H]", "bond_dissociation_enthalpy_kj_per_mol": 425.3}
{"substituent": "bromo", "molecule": "CC(O)CBr", "product": "CC(O)[CH]Br + [H]", "bond_dissociation_enthalpy_kj_per_mol": 420.6}
{"substituent": "nitro", "molecule": "CC(O)C[N+](=O)[O-]", "product": "CC(O)[CH][N+](=O)[O-] + [H]", "bond_dissociation_enthalpy_kj_per_mol": 412.9}
{"substituent": "methyl", "molecule": "CCC(C)O", "product": "C[CH]C(C)O + [H]", "bond_dissociation_enthalpy_kj_per_mol": 415.3}
{"substituent": "aminomethyl", "molecule": "CC(O)CCN", "product": "CC(O)[CH]CN + [H]", "bond_dissociation_enthalpy_kj_per_mol": 422.9}
{"substituent": "mercapto", "molecule": "CC(O)CS", "product": "CC(O)[CH]S + [H]", "bond_dissociation_enthalpy_kj_per_mol": 397.3}
{"substituent": "hydroxy", "molecule": "CC(O)CO", "product": "CC(O)[CH]O + [H]", "bond_dissociation_enthalpy_kj_per_mol": 402.9}
{"substituent": "methylthio", "molecule": "CSCC(C)O", "product": "CS[CH]C(C)O + [H]", "bond_dissociation_enthalpy_kj_per_mol": 396.0}

{"substituent": "amino", "molecule": "NCC(N)CC(N)=O", "product": "[NH2] + [CH2]C(N)CC(N)=O", "bond_dissociation_enthalpy_kj_per_mol": 369.1}
{"substituent": "methyl", "molecule": "CC(CN)CC(N)=O", "product": "[CH2]C(C)CC(N)=O + [NH2]", "bond_dissociation_enthalpy_kj_per_mol": 367.9}
{"substituent": "hydroxymethyl", "molecule": "NCC(CO)CC(N)=O", "product": "[NH2] + [CH2]C(CO)CC(N)=O", "bond_dissociation_enthalpy_kj_per_mol": 369.8}
{"substituent": "vinyl", "molecule": "C=CC(CN)CC(N)=O", "product": "[CH2]C(C=C)CC(N)=O + [NH2]", "bond_dissociation_enthalpy_kj_per_mol": 368.5}
{"substituent": "H", "molecule": "NCCCC(N)=O", "product": "[NH2] + [CH2]CCC(N)=O", "bond_dissociation_enthalpy_kj_per_mol": 366.3}
{"substituent": "ethyl", "molecule": "CCC(CN)CC(N)=O", "product": "[CH2]C(CC)CC(N)=O + [NH2]", "bond_dissociation_enthalpy_kj_per_mol": 364.0}

### Proton affinity

{"substituent": "ethynyl", "molecule": "C#CCC(N)CSC", "product": "C#CCC([NH3+])CSC", "proton_affinity_kj_per_mol": 941.2}
{"substituent": "mercapto", "molecule": "CSCC(N)CS", "product": "CSCC([NH3+])CS", "proton_affinity_kj_per_mol": 930.2}
{"substituent": "carbamoyl", "molecule": "CSCC(N)CC(N)=O", "product": "CSCC([NH3+])CC(N)=O", "proton_affinity_kj_per_mol": 973.2}
{"substituent": "nitro", "molecule": "CSCC(N)C[N+](=O)[O-]", "product": "CSCC([NH3+])C[N+](=O)[O-]", "proton_affinity_kj_per_mol": 909.9}
{"substituent": "cyano", "molecule": "CSCC(N)CC#N", "product": "CSCC([NH3+])CC#N", "proton_affinity_kj_per_mol": 899.2}
{"substituent": "vinyl", "molecule": "C=CCC(N)CSC", "product": "C=CCC([NH3+])CSC", "proton_affinity_kj_per_mol": 949.2}
{"substituent": "acetoxy", "molecule": "CSCC(N)COC(C)=O", "product": "CSCC([NH3+])COC(C)=O", "proton_affinity_kj_per_mol": 956.6}
{"substituent": "formyl", "molecule": "CSCC(N)CC=O", "product": "CSCC([NH3+])CC=O", "proton_affinity_kj_per_mol": 944.1}
{"substituent": "methoxy", "molecule": "COCC(N)CSC", "product": "COCC([NH3+])CSC", "proton_affinity_kj_per_mol": 956.9}
{"substituent": "methoxycarbonyl", "molecule": "COC(=O)CC(N)CSC", "product": "COC(=O)CC([NH3+])CSC", "proton_affinity_kj_per_mol": 961.9}
{"substituent": "chloro", "molecule": "CSCC(N)CCl", "product": "CSCC([NH3+])CCl", "proton_affinity_kj_per_mol": 920.6}
{"substituent": "amino", "molecule": "CSCC(N)CN", "product": "CSCC([NH3+])CN", "proton_affinity_kj_per_mol": 966.8}